**Interaction energies of O=C[C@@H]1C=CC1 and C1CO1, C···O, calculated (isolated molecules, molecules kept rigid in the shapes that they have in contact, zero with the same shapes far apart, ±0.004 eV)**

distance (Å)	energy (eV)
2.43	-0.129
2.63	-0.236
2.83	-0.260
3.03	-0.247
3.23	-0.220
3.53	-0.175
3.83	-0.136
4.33	-0.090
4.83	-0.060
5.83	-0.029
6.83	-0.016
8.83	-0.006